## Conformers of CC(=O)N/C=C/C=N/B(O)O (calculated, isolated molecules, atoms numbered as in the SMILES, hydrogens last, ±0.4 kJ/mol)

conformer,shape,relative energy (kJ/mol)
1,C1-C2-N4-C5 -179°; C2-N4-C5-C6 180°; C5-C6-C7-N8 -180°; C7-N8-B9-O10 4°; N8-B9-O10-H19 -179°,0.00
2,C1-C2-N4-C5 0°; C2-N4-C5-C6 180°; C5-C6-C7-N8 -180°; C7-N8-B9-O10 -92°; N8-B9-O10-H19 2°,12.97
3,C1-C2-N4-C5 -1°; C2-N4-C5-C6 -3°; C5-C6-C7-N8 179°; C7-N8-B9-O10 159°; N8-B9-O10-H19 1°,17.65
4,C1-C2-N4-C5 -1°; C2-N4-C5-C6 -178°; C5-C6-C7-N8 5°; C7-N8-B9-O10 137°; N8-B9-O10-H19 179°,29.92
5,C1-C2-N4-C5 178°; C2-N4-C5-C6 -180°; C5-C6-C7-N8 -1°; C7-N8-B9-O10 -93°; N8-B9-O10-H19 -174°,30.63